**Bond dissociation enthalpies (calculated, isolated molecules, 298.15 K, some bonds left out, ±1.9 kJ/mol)**

**CSCC=CCN=[N+]=[N-]**

| bond | radicals formed | bond dissociation enthalpy (kJ/mol) |
| --- | --- | --- |
| C-H | CSCC=[C]CN=[N+]=[N-] + [H] | 462.0 |
| C-H | CSC[C]=CCN=[N+]=[N-] + [H] | 460.0 |
| C-C | [CH2]SC + [CH]=CCN=[N+]=[N-] | 396.9 |
| C-H | [CH2]SCC=CCN=[N+]=[N-] + [H] | 396.7 |
| C-C | [CH]=CCSC + [CH2]N=[N+]=[N-] | 389.6 |
| C-H | CS[CH]C=CCN=[N+]=[N-] + [H] | 347.1 |
| C-H | CSCC=C[CH]N=[N+]=[N-] + [H] | 337.4 |
| C-S | [CH3] + [N-]=[N+]=NCC=CC[S] | 313.3 |
| C-S | C[S] + [CH2]C=CCN=[N+]=[N-] | 249.2 |
| C-N | [CH2]C=CCSC + [N]=[N+]=[N-] | 239.8 |

**CSCC=CCOO**

| bond | radicals formed | bond dissociation enthalpy (kJ/mol) |
| --- | --- | --- |
| C-H | CSCC=[C]COO + [H] | 454.5 |
| C-H | CSC[C]=CCOO + [H] | 451.5 |
| C-C | [CH2]SC + [CH]=CCOO | 398.1 |
| C-H | [CH2]SCC=CCOO + [H] | 391.0 |
| O-H | CSCC=CCO[O] + [H] | 358.3 |
| C-H | CS[CH]C=CCOO + [H] | 348.9 |
| C-S | [CH3] + OOCC=CC[S] | 314.9 |
| C-S | C[S] + [CH2]C=CCOO | 248.9 |
| C-O | [CH2]C=CCSC + [O]O | 230.7 |
| O-O | CSCC=CC[O] + [OH] | 187.6 |

**CSCC=CCS**

| bond | radicals formed | bond dissociation enthalpy (kJ/mol) |
| --- | --- | --- |
| C-H | CSCC=[C]CS + [H] | 461.2 |
| C-H | CSC[C]=CCS + [H] | 460.0 |
| C-C | [CH]=CCSC + [CH2]S | 400.6 |
| C-C | [CH2]SC + [CH]=CCS | 397.3 |
| C-H | [CH2]SCC=CCS + [H] | 392.8 |
| S-H | CSCC=CC[S] + [H] | 366.2 |
| C-H | CSCC=C[CH]S + [H] | 345.8 |
| C-H | CS[CH]C=CCS + [H] | 345.1 |
| C-S | [CH3] + [S]CC=CCS | 313.7 |
| C-S | [CH2]C=CCSC + [SH] | 252.8 |
| C-S | C[S] + [CH2]C=CCS | 248.0 |

**CSCC=CCSC**

| bond | radicals formed | bond dissociation enthalpy (kJ/mol) |
| --- | --- | --- |
| C-H | CSC[C]=CCSC + [H] | 459.1 |
| C-C | [CH2]SC + [CH]=CCSC | 398.1 |
| C-H | [CH2]SCC=CCSC + [H] | 392.2 |
| C-H | CS[CH]C=CCSC + [H] | 346.2 |
| C-S | [CH3] + CSCC=CC[S] | 313.4 |
| C-S | C[S] + [CH2]C=CCSC | 249.2 |

**CSCC=CC[N+](=O)[O-]**

| bond | radicals formed | bond dissociation enthalpy (kJ/mol) |
| --- | --- | --- |
| C-H | CSCC=[C]C[N+](=O)[O-] + [H] | 464.0 |
| C-H | CSC[C]=CC[N+](=O)[O-] + [H] | 454.3 |
| C-C | [CH]=CCSC + [CH2][N+](=O)[O-] | 424.4 |
| C-C | [CH2]SC + [CH]=CC[N+](=O)[O-] | 399.4 |
| C-H | [CH2]SCC=CC[N+](=O)[O-] + [H] | 395.6 |
| C-H | CSCC=C[CH][N+](=O)[O-] + [H] | 348.8 |
| C-H | CS[CH]C=CC[N+](=O)[O-] + [H] | 343.7 |
| C-S | [CH3] + O=[N+]([O-])CC=CC[S] | 315.0 |
| C-S | C[S] + [CH2]C=CC[N+](=O)[O-] | 249.2 |
| C-N | [CH2]C=CCSC + O=[N+][O-] | 192.6 |

**FCC=CCC1CC1**

| bond | radicals formed | bond dissociation enthalpy (kJ/mol) |
| --- | --- | --- |
| C-H | FC[C]=CCC1CC1 + [H] | 462.1 |
| C-H | FCC=CCC1[CH]C1 + [H] | 455.4 |
| C-H | FCC=[C]CC1CC1 + [H] | 453.3 |
| C-H | FCC=CC[C]1CC1 + [H] | 446.4 |
| C-C | [CH2]F + [CH]=CCC1CC1 | 428.9 |
| C-C | [CH]=CCF + [CH2]C1CC1 | 413.6 |
| C-F | [F] + [CH2]C=CCC1CC1 | 407.8 |
| C-H | F[CH]C=CCC1CC1 + [H] | 354.1 |
| C-C | [CH2]C=CCF + [CH]1CC1 | 351.9 |
| C-H | FCC=C[CH]C1CC1 + [H] | 349.0 |

**FCC=CCF**

| bond | radicals formed | bond dissociation enthalpy (kJ/mol) |
| --- | --- | --- |
| C-H | FC[C]=CCF + [H] | 465.9 |
| C-C | [CH2]F + [CH]=CCF | 431.3 |
| C-F | [F] + [CH2]C=CCF | 408.4 |
| C-H | F[CH]C=CCF + [H] | 354.2 |

**N#CCC=CC[N+](=O)[O-]**

| bond | radicals formed | bond dissociation enthalpy (kJ/mol) |
| --- | --- | --- |
| C-H | N#CCC=[C]C[N+](=O)[O-] + [H] | 465.5 |
| C-H | N#CC[C]=CC[N+](=O)[O-] + [H] | 464.2 |
| C-C | [C]#N + [CH2]C=CC[N+](=O)[O-] | 437.4 |
| C-C | [CH]=CCC#N + [CH2][N+](=O)[O-] | 422.1 |
| C-C | [CH2]C#N + [CH]=CC[N+](=O)[O-] | 392.4 |
| C-H | N#CCC=C[CH][N+](=O)[O-] + [H] | 355.6 |
| C-H | N#C[CH]C=CC[N+](=O)[O-] + [H] | 343.6 |
| C-N | [CH2]C=CCC#N + O=[N+][O-] | 189.3 |